Bonds broken and formed (calculated, gas phase, 298.15 K, bond dissociation enthalpies in kJ/mol, ±1.9 kJ/mol):

O=C(O)C=C[N+](=O)[O-] + N (ammonia) → NC(=CC(=O)O)[N+](=O)[O-] + [H][H] (hydrogen); broken C-H in O=C(O)C=C[N+](=O)[O-] 495, N-H in N (ammonia) 449; formed C-N in NC(=CC(=O)O)[N+](=O)[O-] 504, H-H in [H][H] (hydrogen) 435; ΔH 944 - 939 = 5 kJ/mol

O=C(O)CC=CBr + Br (hydrogen bromide) → BrC=CCBr + O=CO (formic acid); broken C-C in O=C(O)CC=CBr 322, Br-H in Br (hydrogen bromide) 365; formed C-Br in BrC=CCBr 228, C-H in O=CO (formic acid) 412; ΔH 687 - 640 = 47 kJ/mol

O=C(O)CC=CCO + [H][H] (hydrogen) → O=CO (formic acid) + CC=CCO; broken C-C in O=C(O)CC=CCO 326, H-H in [H][H] (hydrogen) 435; formed C-H in O=CO (formic acid) 412, C-H in CC=CCO 366; ΔH 761 - 778 = -17 kJ/mol

O=C(O)CC=CF + F (hydrogen fluoride) → O=C(O)F + CC=CF; broken C-C in O=C(O)CC=CF 325, F-H in F (hydrogen fluoride) 570; formed C-F in O=C(O)F 509, C-H in CC=CF 366; ΔH 895 - 875 = 20 kJ/mol

O=C(O)CC=C[N+](=O)[O-] + F (hydrogen fluoride) → O=C(O)CF + C=C[N+](=O)[O-]; broken C-C in O=C(O)CC=C[N+](=O)[O-] 414, F-H in F (hydrogen fluoride) 570; formed C-F in O=C(O)CF 435, C-H in C=C[N+](=O)[O-] 477; ΔH 984 - 912 = 72 kJ/mol